Electron affinities of radicals (calculated, gas phase, 298.15 K, ±1.9 kJ/mol):

| radical | anion | electron affinity (kJ/mol) |
| --- | --- | --- |
| CC(C)CC=C[O] | CC(C)CC=C[O-] | 172.2 |
| CC(CN)C[CH]C=O | CC(CN)C[CH-]C=O | 196.5 |
| CC(O)C[CH]C(=O)O | CC(O)C[CH-]C(=O)O | 207.8 |
| CC([O])CCC(=O)O | CC([O-])CCC(=O)O | 212.1 |
| CC(O)CCC([O])=O | CC(O)CCC(=O)[O-] | 371.9 |